Computed vibrations (gas phase, harmonic)

CS/C=C(\C)F, C4H7FS

Frequencies (harmonic, cm-1): 51, 134, 164, 184, 234, 326, 425, 449, 472, 731, 798, 834, 930, 976, 998, 1029, 1068, 1180, 1320, 1357, 1424, 1475, 1484, 1489, 1491, 1711, 3049, 3049, 3116, 3141, 3151, 3160, 3172
Zero-point energy: 63.7 kcal/mol
Entropy at 298.15 K (vibrations below 60 cm^-1 counted as 60): 362.2 J/(mol K)
Rotational constants (GHz): 6.100, 1.484, 1.321

C1CC[C@@H]2SCNC[C@@H]2NC1, C8H16N2S

Frequencies (harmonic, cm-1): 91, 132, 154, 228, 259, 285, 311, 349, 357, 380, 399, 459, 505, 543, 584, 692, 699, 768, 785, 815, 828, 880, 893, 919, 955, 970, 992, 1015, 1059, 1088, 1107, 1123, 1152, 1164, 1177, 1189, 1237, 1240, 1267, 1277, 1303, 1319, 1327, 1338, 1347, 1368, 1381, 1388, 1393, 1403, 1405, 1473, 1482, 1491, 1494, 1498, 1506, 1507, 1528, 3004, 3007, 3017, 3019, 3028, 3033, 3044, 3054, 3061, 3071, 3078, 3087, 3093, 3123, 3513, 3517
Zero-point energy: 153.0 kcal/mol
Entropy at 298.15 K (vibrations below 60 cm^-1 counted as 60): 407.5 J/(mol K)
Rotational constants (GHz): 1.683, 0.738, 0.596

C1CC[C@@H]2SCNC[C@H]2NC1, C8H16N2S

Frequencies (harmonic, cm-1): 76, 96, 169, 216, 256, 304, 323, 338, 353, 375, 412, 438, 512, 530, 598, 687, 700, 733, 789, 804, 836, 869, 888, 915, 965, 990, 1005, 1041, 1060, 1087, 1105, 1125, 1156, 1167, 1179, 1188, 1192, 1250, 1266, 1279, 1299, 1306, 1318, 1349, 1354, 1370, 1377, 1388, 1393, 1400, 1403, 1470, 1480, 1486, 1490, 1495, 1502, 1503, 1507, 2999, 3010, 3021, 3027, 3029, 3032, 3045, 3048, 3058, 3071, 3075, 3080, 3109, 3124, 3521, 3523
Zero-point energy: 152.9 kcal/mol
Entropy at 298.15 K (vibrations below 60 cm^-1 counted as 60): 411.2 J/(mol K)
Rotational constants (GHz): 1.659, 0.756, 0.566

c1ccc(CN[C@@H]2NCC[C@@H](Cc3ccccn3)O2)cc1, C17H21N3O

Frequencies (harmonic, cm-1): 17, 28, 41, 59, 60, 68, 95, 136, 187, 207, 244, 259, 270, 319, 354, 380, 409, 411, 416, 446, 473, 488, 522, 550, 558, 613, 628, 630, 653, 710, 726, 758, 759, 783, 790, 802, 812, 855, 858, 861, 883, 902, 910, 924, 958, 967, 981, 987, 1004, 1010, 1011, 1018, 1022, 1030, 1048, 1065, 1068, 1088, 1092, 1113, 1116, 1130, 1157, 1165, 1171, 1192, 1196, 1221, 1241, 1246, 1257, 1264, 1279, 1290, 1325, 1334, 1340, 1348, 1363, 1370, 1384, 1386, 1404, 1418, 1425, 1467, 1472, 1475, 1481, 1487, 1492, 1501, 1507, 1514, 1533, 1617, 1634, 1641, 1654, 2970, 2996, 3035, 3042, 3055, 3056, 3071, 3091, 3108, 3112, 3168, 3169, 3173, 3185, 3186, 3193, 3204, 3205, 3210, 3531, 3558
Zero-point energy: 226.1 kcal/mol
Entropy at 298.15 K (vibrations below 60 cm^-1 counted as 60): 569.6 J/(mol K)
Rotational constants (GHz): 0.433, 0.248, 0.192

c1ccc(CN[C@@H]2NCC[C@H](Cc3ccccn3)O2)cc1, C17H21N3O

Frequencies (harmonic, cm-1): 28, 32, 36, 50, 54, 76, 121, 132, 159, 202, 213, 269, 295, 322, 359, 366, 408, 411, 423, 441, 468, 486, 509, 536, 575, 607, 613, 623, 628, 639, 711, 758, 761, 779, 785, 828, 838, 848, 861, 891, 905, 918, 935, 942, 963, 981, 988, 997, 1004, 1010, 1011, 1018, 1024, 1045, 1055, 1069, 1080, 1098, 1107, 1112, 1128, 1137, 1165, 1170, 1181, 1194, 1198, 1215, 1243, 1251, 1253, 1258, 1274, 1280, 1318, 1335, 1336, 1352, 1358, 1368, 1371, 1383, 1404, 1415, 1428, 1465, 1466, 1473, 1480, 1488, 1511, 1511, 1513, 1519, 1534, 1618, 1633, 1640, 1654, 2947, 2953, 2978, 3020, 3044, 3054, 3079, 3092, 3099, 3111, 3167, 3173, 3177, 3185, 3188, 3192, 3202, 3204, 3211, 3520, 3533
Zero-point energy: 225.9 kcal/mol
Entropy at 298.15 K (vibrations below 60 cm^-1 counted as 60): 569.0 J/(mol K)
Rotational constants (GHz): 0.338, 0.316, 0.200